Calculated positions (Å), relaxed positions (Å), forces (eV/Å, ±0.009) and work on the way back, half of force times distance (eV), distorted molecules. Atoms in the order of the SMILES, hydrogens last

## C=C(C)[C@@H]1C(=O)OC[C@@H]1C#N

atom x y z x0 y0 z0 Fx Fy Fz work
C1 2.18 -1.18 -0.01 2.18 -1.18 -0.01 0.00 0.00 0.01 0.00
C2 0.89 -0.84 0.03 0.89 -0.84 0.03 0.00 0.00 0.01 0.00
C3 -0.19 -1.72 -0.52 -0.19 -1.72 -0.52 0.01 0.04 0.00 0.00
C4 0.49 0.47 0.67 0.49 0.47 0.67 0.00 0.06 -0.24 0.00
C5 -0.54 0.24 1.77 -0.54 0.24 1.77 0.00 0.01 -0.04 0.00
O6 -0.35 -0.26 2.84 -0.35 -0.26 2.84 0.00 0.00 -0.01 0.00
O7 -1.76 0.68 1.38 -1.76 0.68 1.38 0.05 0.00 0.02 0.00
C8 -1.73 1.17 0.04 -1.73 1.17 0.04 0.11 0.05 -0.26 0.00
C9 -0.25 1.46 -0.25 -0.25 1.46 -0.25 0.53 -0.26 -2.37 0.00
C10 0.10 1.35 -1.80 0.07 1.36 -1.67 -5.82 2.09 27.77 1.90
N11 0.31 1.28 -2.80 0.31 1.28 -2.80 5.11 -1.89 -24.66 0.00
H12 2.95 -0.53 0.39 2.95 -0.53 0.39 -0.01 0.00 0.00 0.00
H13 2.50 -2.11 -0.46 2.50 -2.11 -0.46 0.00 -0.01 -0.01 0.00
H14 -0.69 -1.26 -1.37 -0.69 -1.26 -1.37 0.00 -0.01 0.01 0.00
H15 -0.95 -1.93 0.24 -0.95 -1.93 0.24 0.00 0.00 -0.01 0.00
H16 0.23 -2.67 -0.85 0.23 -2.67 -0.85 0.00 -0.02 0.00 0.00
H17 1.37 0.93 1.11 1.37 0.93 1.11 0.00 0.00 0.00 0.00
H18 -2.36 2.05 -0.01 -2.36 2.05 -0.01 0.00 -0.02 0.01 0.00
H19 -2.13 0.40 -0.63 -2.13 0.40 -0.63 -0.03 -0.01 0.01 0.00
H20 -0.02 2.47 0.08 -0.02 2.47 0.08 0.05 -0.03 -0.24 0.00

Sum of the work: 1.90 eV. Energy above the relaxed shape: 1.74 eV

## C[S@@](=O)[C@@H]1CC[C@@H]1C(C)(C)C

atom x y z x0 y0 z0 Fx Fy Fz work
C1 -1.55 0.07 3.30 -1.49 0.07 3.28 3.56 -1.45 1.03 0.10
S2 -1.20 -0.66 1.76 -1.19 -0.62 1.65 7.58 1.42 3.66 -0.14
O3 -2.23 -0.58 0.87 -2.47 -0.50 0.91 -8.08 -0.34 -5.34 0.85
C4 -0.18 0.78 1.18 -0.09 0.71 1.10 5.28 -2.52 2.67 0.22
C5 -0.77 2.13 0.76 -0.88 1.97 0.67 -7.33 -9.94 -2.73 1.32
C6 -0.61 1.41 -0.78 -0.69 1.54 -0.80 -7.06 4.54 0.03 0.58
C7 0.32 0.53 -0.27 0.47 0.63 -0.35 6.48 0.78 0.29 0.51
C8 0.91 -0.69 -1.13 0.84 -0.66 -1.09 -7.07 0.08 6.52 0.38
C9 1.35 -0.24 -2.31 1.51 -0.24 -2.41 6.98 2.15 -8.68 0.99
C10 1.70 -1.43 -0.21 1.84 -1.44 -0.24 11.27 0.11 -9.24 0.93
C11 -0.28 -1.57 -1.47 -0.35 -1.55 -1.43 -4.46 -2.65 2.22 0.17
H12 -0.55 0.19 3.81 -0.58 0.02 3.87 -0.69 -0.92 -0.45 0.08
H13 -1.83 1.02 3.37 -1.85 1.09 3.18 -2.04 3.95 -0.59 0.21
H14 -2.14 -0.56 3.85 -2.26 -0.55 3.73 -1.46 -1.47 1.40 0.00
H15 0.79 0.75 1.97 0.66 0.80 1.89 -2.47 0.27 -1.82 0.24
H16 -1.86 1.96 1.11 -1.90 2.04 1.03 1.59 1.72 -0.59 0.06
H17 -0.23 2.87 0.95 -0.33 2.87 0.92 4.08 6.46 1.62 -0.23
H18 -1.66 1.12 -1.16 -1.55 0.97 -1.13 1.18 -0.94 1.42 0.16
H19 -0.59 2.18 -1.48 -0.46 2.32 -1.53 2.02 1.23 -1.63 0.26
H20 1.42 1.52 -0.21 1.38 1.24 -0.32 -2.22 -2.91 -0.20 0.46
H21 0.78 0.36 -3.09 0.82 0.34 -3.02 -0.02 -0.87 1.67 0.07
H22 1.85 -1.10 -2.98 1.81 -1.12 -2.98 -1.45 1.15 1.33 0.02
H23 2.33 0.33 -2.20 2.40 0.37 -2.22 -1.14 -0.08 0.14 -0.04
H24 2.77 -0.83 0.09 2.71 -0.82 0.01 -2.53 -0.98 -1.02 0.11
H25 2.28 -2.39 -0.89 2.21 -2.31 -0.78 -1.95 2.22 2.34 0.29
H26 1.44 -1.63 0.65 1.39 -1.78 0.68 -3.87 -2.79 8.46 0.43
H27 -1.11 -1.96 -0.51 -0.86 -1.93 -0.55 3.34 0.51 -2.13 0.47
H28 0.03 -2.43 -2.09 0.00 -2.41 -2.01 -0.27 0.46 0.61 0.03
H29 -1.18 -1.12 -1.89 -1.08 -1.03 -2.04 0.74 0.79 -0.99 0.15

Sum of the work: 8.67 eV. Energy above the relaxed shape: 9.25 eV